Calculated electron affinities of radicals (gas phase, 298.15 K, machine-learned potential, ±0.5 kcal/mol)

{"radical": "[C]#CC(C)CCC#N", "anion": "[C-]#CC(C)CCC#N", "electron_affinity_kcal_per_mol": 77.0}
{"radical": "C#CC(C)C[CH]C#N", "anion": "C#CC(C)C[CH-]C#N", "electron_affinity_kcal_per_mol": 37.5}
{"radical": "[C]#CC(C)CCC(=O)OC", "anion": "[C-]#CC(C)CCC(=O)OC", "electron_affinity_kcal_per_mol": 70.3}
{"radical": "C#CC(C)C[CH]C(=O)OC", "anion": "C#CC(C)C[CH-]C(=O)OC", "electron_affinity_kcal_per_mol": 41.5}
{"radical": "[C]#CC(C)CCCc1ccccc1", "anion": "[C-]#CC(C)CCCc1ccccc1", "electron_affinity_kcal_per_mol": 71.6}
{"radical": "[C]#CC(C)CCF", "anion": "[C-]#CC(C)CCF", "electron_affinity_kcal_per_mol": 71.5}